## Calculated bond dissociation enthalpy by substituent (isolated molecules, 298.15 K, ±0.5 kcal/mol)

substituent: molecule | product | bond dissociation enthalpy (kcal/mol)
phenyl: c1ccc(COCOCc2ccncc2)cc1 | [CH2]c1ccccc1 + [O]COCc1ccncc1 | 73.4
dimethylphosphino: CP(C)COCOCc1ccncc1 | [CH2]P(C)C + [O]COCc1ccncc1 | 78.8
H: COCOCc1ccncc1 | [CH3] + [O]COCc1ccncc1 | 83.3
methylsulfinyl: CS(=O)COCOCc1ccncc1 | [CH2]S(C)=O + [O]COCc1ccncc1 | 83.7
bromo: BrCOCOCc1ccncc1 | [CH2]Br + [O]COCc1ccncc1 | 85.8
methoxy: COCOCOCc1ccncc1 | [CH2]OC + [O]COCc1ccncc1 | 87.9

phenyl: CCC1CN(c2ccccc2)CCO1 | CCC1[CH]N(c2ccccc2)CCO1 + [H] | 91.9
isopropyl: CCC1CN(C(C)C)CCO1 | CCC1[CH]N(C(C)C)CCO1 + [H] | 91.9
tert-butyl: CCC1CN(C(C)(C)C)CCO1 | CCC1[CH]N(C(C)(C)C)CCO1 + [H] | 92.0
vinyl: C=CN1CCOC(CC)C1 | C=CN1[CH]C(CC)OCC1 + [H] | 92.1
hydroxymethyl: CCC1CN(CO)CCO1 | CCC1[CH]N(CO)CCO1 + [H] | 92.6
ethyl: CCC1CN(CC)CCO1 | CCC1[CH]N(CC)CCO1 + [H] | 93.0
acetyl: CCC1CN(C(C)=O)CCO1 | CCC1[CH]N(C(C)=O)CCO1 + [H] | 93.0
dimethylamino: CCC1CN(N(C)C)CCO1 | CCC1[CH]N(N(C)C)CCO1 + [H] | 93.1
aminomethyl: CCC1CN(CN)CCO1 | CCC1[CH]N(CN)CCO1 + [H] | 93.1
methyl: CCC1CN(C)CCO1 | CCC1[CH]N(C)CCO1 + [H] | 93.1
benzyl: CCC1CN(Cc2ccccc2)CCO1 | CCC1[CH]N(Cc2ccccc2)CCO1 + [H] | 93.2
H: CCC1CNCCO1 | CCC1[CH]NCCO1 + [H] | 93.4
carbamoyl: CCC1CN(C(N)=O)CCO1 | CCC1[CH]N(C(N)=O)CCO1 + [H] | 93.7
amino: CCC1CN(N)CCO1 | CCC1[CH]N(N)CCO1 + [H] | 93.9
cyclopropyl: CCC1CN(C2CC2)CCO1 | CCC1[CH]N(C2CC2)CCO1 + [H] | 94.0
methoxycarbonyl: CCC1CN(C(=O)OC)CCO1 | CCC1[CH]N(C(=O)OC)CCO1 + [H] | 94.3
methylthio: CCC1CN(SC)CCO1 | CCC1[CH]N(SC)CCO1 + [H] | 94.3
formyl: CCC1CN(C=O)CCO1 | CCC1[CH]N(C=O)CCO1 + [H] | 94.3
nitro: CCC1CN([N+](=O)[O-])CCO1 | CCC1[CH]N([N+](=O)[O-])CCO1 + [H] | 94.7
carboxy: CCC1CN(C(=O)O)CCO1 | CCC1[CH]N(C(=O)O)CCO1 + [H] | 95.0
ethynyl: C#CN1CCOC(CC)C1 | C#CN1[CH]C(CC)OCC1 + [H] | 95.0
acetamido: CCC1CN(NC(C)=O)CCO1 | CCC1[CH]N(NC(C)=O)CCO1 + [H] | 95.0
cyano: CCC1CN(C#N)CCO1 | CCC1[CH]N(C#N)CCO1 + [H] | 95.9
methylsulfonyl: CCC1CN(S(C)(=O)=O)CCO1 | CCC1[CH]N(S(C)(=O)=O)CCO1 + [H] | 96.0
acetoxy: CCC1CN(OC(C)=O)CCO1 | CCC1[CH]N(OC(C)=O)CCO1 + [H] | 96.2
methoxy: CCC1CN(OC)CCO1 | CCC1[CH]N(OC)CCO1 + [H] | 96.2
trifluoromethyl: CCC1CN(C(F)(F)F)CCO1 | CCC1[CH]N(C(F)(F)F)CCO1 + [H] | 96.4
hydroxy: CCC1CN(O)CCO1 | CCC1[CH]N(O)CCO1 + [H] | 96.4
chloro: CCC1CN(Cl)CCO1 | CCC1[CH]N(Cl)CCO1 + [H] | 96.5
mercapto: CCC1CN(S)CCO1 | CCC1[CH]N(S)CCO1 + [H] | 96.9

acetyl: CC(=O)CCCCS(C)(=O)=O | CC(=O)CCC[CH]S(C)(=O)=O + [H] | 97.8
carbamoyl: CS(=O)(=O)CCCCC(N)=O | CS(=O)(=O)[CH]CCCC(N)=O + [H] | 97.9
formyl: CS(=O)(=O)CCCCC=O | CS(=O)(=O)[CH]CCCC=O + [H] | 98.1
acetamido: CC(=O)NCCCCS(C)(=O)=O | CC(=O)NCCC[CH]S(C)(=O)=O + [H] | 98.3
carboxy: CS(=O)(=O)CCCCC(=O)O | CS(=O)(=O)[CH]CCCC(=O)O + [H] | 98.5
amino: CS(=O)(=O)CCCCN | CS(=O)(=O)[CH]CCCN + [H] | 98.6
hydroxymethyl: CS(=O)(=O)CCCCCO | CS(=O)(=O)[CH]CCCCO + [H] | 98.8
cyano: CS(=O)(=O)CCCCC#N | CS(=O)(=O)[CH]CCCC#N + [H] | 99.3
hydroxy: CS(=O)(=O)CCCCO | CS(=O)(=O)[CH]CCCO + [H] | 99.3
isopropyl: CC(C)CCCCS(C)(=O)=O | CC(C)CCC[CH]S(C)(=O)=O + [H] | 99.4
methoxy: COCCCCS(C)(=O)=O | COCCC[CH]S(C)(=O)=O + [H] | 99.5
acetoxy: CC(=O)OCCCCS(C)(=O)=O | CC(=O)OCCC[CH]S(C)(=O)=O + [H] | 99.5
mercapto: CS(=O)(=O)CCCCS | CS(=O)(=O)[CH]CCCS + [H] | 99.8
cyclopropyl: CS(=O)(=O)CCCCC1CC1 | CS(=O)(=O)[CH]CCCC1CC1 + [H] | 99.8
vinyl: C=CCCCCS(C)(=O)=O | C=CCCC[CH]S(C)(=O)=O + [H] | 99.8
trifluoromethyl: CS(=O)(=O)CCCCC(F)(F)F | CS(=O)(=O)[CH]CCCC(F)(F)F + [H] | 99.9
tert-butyl: CC(C)(C)CCCCS(C)(=O)=O | CC(C)(C)CCC[CH]S(C)(=O)=O + [H] | 99.9
fluoro: CS(=O)(=O)CCCCF | CS(=O)(=O)[CH]CCCF + [H] | 99.9
ethynyl: C#CCCCCS(C)(=O)=O | C#CCCC[CH]S(C)(=O)=O + [H] | 99.9
chloro: CS(=O)(=O)CCCCCl | CS(=O)(=O)[CH]CCCCl + [H] | 100.0
bromo: CS(=O)(=O)CCCCBr | CS(=O)(=O)[CH]CCCBr + [H] | 100.1
methylthio: CSCCCCS(C)(=O)=O | CSCCC[CH]S(C)(=O)=O + [H] | 100.1
H: CCCCS(C)(=O)=O | CCC[CH]S(C)(=O)=O + [H] | 100.1
methoxycarbonyl: COC(=O)CCCCS(C)(=O)=O | COC(=O)CCC[CH]S(C)(=O)=O + [H] | 100.2
dimethylamino: CN(C)CCCCS(C)(=O)=O | CN(C)CCC[CH]S(C)(=O)=O + [H] | 100.2
phenyl: CS(=O)(=O)CCCCc1ccccc1 | CS(=O)(=O)[CH]CCCc1ccccc1 + [H] | 100.3
nitro: CS(=O)(=O)CCCC[N+](=O)[O-] | CS(=O)(=O)[CH]CCC[N+](=O)[O-] + [H] | 100.3
methylsulfonyl: CS(=O)(=O)CCCCS(C)(=O)=O | CS(=O)(=O)[CH]CCCS(C)(=O)=O + [H] | 100.3
benzyl: CS(=O)(=O)CCCCCc1ccccc1 | CS(=O)(=O)[CH]CCCCc1ccccc1 + [H] | 100.5
aminomethyl: CS(=O)(=O)CCCCCN | CS(=O)(=O)[CH]CCCCN + [H] | 100.7
methyl: CCCCCS(C)(=O)=O | CCCC[CH]S(C)(=O)=O + [H] | 100.8
ethyl: CCCCCCS(C)(=O)=O | CCCCC[CH]S(C)(=O)=O + [H] | 100.8